Calculated proton affinities (gas phase, 298.15 K, machine-learned potential, ±0.02 eV)

N#CCC=CB(O)O:

| ion formed | atom | proton affinity (eV) |
| --- | --- | --- |
| [NH+]#CCC=CB(O)O | N | 8.385 |
| N#CCC=CB(O)[OH2+] | O | 7.735 |

CC(=O)Oc1nc2ccc(CN)cc2[nH]1:

| ion formed | atom | proton affinity (eV) |
| --- | --- | --- |
| CC(=O)Oc1[nH]c2cc(CN)ccc2[nH+]1 | N | 10.081 |
| CC(=O)Oc1nc2ccc(C[NH3+])cc2[nH]1 | N | 9.721 |

C=CC(OC=Cc1ccco1)c1ccc(N)cc1:

| ion formed | atom | proton affinity (eV) |
| --- | --- | --- |
| C=CC(OC=Cc1ccco1)c1ccc([NH3+])cc1 | N | 9.147 |

NC(=O)C1CCCC1P(=O)(O)O:

| ion formed | atom | proton affinity (eV) |
| --- | --- | --- |
| NC(=[OH+])C1CCCC1P(=O)(O)O | O | 9.774 |
| NC(=O)C1CCCC1P(O)(O)=[OH+] | O | 9.578 |